# Conformers, calculated (gas phase, atoms numbered as in the SMILES, hydrogens last, ±0.4 kJ/mol)

## CC(C)(C)N[C@H]1CC[C@@H]2OCS[C@]2(O)[C@H](C#N)C1

conformer: shape | energy above the lowest (kJ/mol)
1: C1-C2-N5-C6 -64°; C2-N5-C6-C7 135°; S12-C13-O14-H37 -62° | 0.00
2: C1-C2-N5-C6 63°; C2-N5-C6-C7 124°; S12-C13-O14-H37 54° | 8.93
3: C1-C2-N5-C6 174°; C2-N5-C6-C7 129°; S12-C13-O14-H37 53° | 11.85
4: C1-C2-N5-C6 -29°; C2-N5-C6-C7 164°; S12-C13-O14-H37 50° | 15.32
5: C1-C2-N5-C6 52°; C2-N5-C6-C7 138°; S12-C13-O14-H37 50° | 18.47

## CC(C)(C)N[C@H]1CC[C@@H]2OCS[C@]2(O)[C@@H](C#N)C1

1: C1-C2-N5-C6 179°; C2-N5-C6-C7 127°; S12-C13-O14-H37 50° | 0.00
2: C1-C2-N5-C6 152°; C2-N5-C6-C7 70°; S12-C13-O14-H37 48° | 7.33
3: C1-C2-N5-C6 57°; C2-N5-C6-C7 82°; S12-C13-O14-H37 -151°; hydrogen bond O14-H···N5 1.76 Å | 7.74
4: C1-C2-N5-C6 85°; C2-N5-C6-C7 169°; S12-C13-O14-H37 48° | 8.49
5: C1-C2-N5-C6 174°; C2-N5-C6-C7 144°; S12-C13-O14-H37 -142°; hydrogen bond O14-H···N5 1.80 Å | 11.59

## CS(=O)(=O)[C@H](S)c1ccccc1

1: C1-S2-C5-S6 69°; S2-C5-S6-H17 48°; S2-C5-C7-C8 -81° | 0.00
2: C1-S2-C5-S6 -178°; S2-C5-S6-H17 51°; S2-C5-C7-C8 -115° | 2.89
3: C1-S2-C5-S6 -61°; S2-C5-S6-H17 -51°; S2-C5-C7-C8 76° | 5.79
4: C1-S2-C5-S6 174°; S2-C5-S6-H17 -56°; S2-C5-C7-C8 -114° | 5.90
5: C1-S2-C5-S6 72°; S2-C5-S6-H17 -159°; S2-C5-C7-C8 -86° | 10.76

## CC(=O)/C=C(/O)c1cccs1

1: C1-C2-C4-C5 -174°; C4-C5-O6-H16 -2°; C4-C5-C7-C8 -7° | 0.00
2: C1-C2-C4-C5 -163°; C4-C5-O6-H16 167°; C4-C5-C7-C8 -39° | 2.60
3: C1-C2-C4-C5 -22°; C4-C5-O6-H16 -9°; C4-C5-C7-C8 -44° | 6.20
4: C1-C2-C4-C5 -16°; C4-C5-O6-H16 167°; C4-C5-C7-C8 -59° | 7.86

## CC(=O)/C=C(\O)c1cccs1

1: C1-C2-C4-C5 -178°; C4-C5-O6-H16 0°; C4-C5-C7-C8 -180°; hydrogen bond O6-H···O3 1.61 Å | 0.00
2: C1-C2-C4-C5 -179°; C4-C5-O6-H16 0°; C4-C5-C7-C8 -1°; hydrogen bond O6-H···O3 1.60 Å | 1.59

## CNN[C@]12C[C@H](Cl)CC[C@H]1[C@](O)(C(C)=O)CN[C@@H]2OC

1: C1-N2-N3-C4 159°; N2-N3-C4-C5 -66°; C10-C11-O12-H34 -130°; C10-C11-C13-C14 -51°; N17-C18-O19-C20 63°; N3 on C4 axial; C18 on C4 equatorial; Cl7 on C6 axial; C11 on C10 axial; N3 on C4 equatorial; C5 on C4 axial; C9 on C10 equatorial; O12 on C11 axial; C13 on C11 equatorial; O19 on C18 axial; hydrogen bond O12-H···O15 1.92 Å | 0.00
2: C1-N2-N3-C4 -148°; N2-N3-C4-C5 -60°; C10-C11-O12-H34 -117°; C10-C11-C13-C14 -67°; N17-C18-O19-C20 69°; N3 on C4 axial; C18 on C4 equatorial; Cl7 on C6 axial; C11 on C10 axial; N3 on C4 equatorial; C5 on C4 axial; C9 on C10 equatorial; O12 on C11 axial; C13 on C11 equatorial; O19 on C18 axial; hydrogen bond O12-H···O15 1.91 Å | 7.89
3: C1-N2-N3-C4 134°; N2-N3-C4-C5 155°; C10-C11-O12-H34 -131°; C10-C11-C13-C14 -51°; N17-C18-O19-C20 70°; N3 on C4 axial; C18 on C4 equatorial; Cl7 on C6 axial; C11 on C10 axial; N3 on C4 equatorial; C5 on C4 axial; C9 on C10 equatorial; O12 on C11 axial; C13 on C11 equatorial; O19 on C18 axial; hydrogen bond O12-H···O15 1.92 Å | 12.90
4: C1-N2-N3-C4 159°; N2-N3-C4-C5 -66°; C10-C11-O12-H34 171°; C10-C11-C13-C14 118°; N17-C18-O19-C20 63°; N3 on C4 axial; C18 on C4 equatorial; Cl7 on C6 axial; C11 on C10 axial; N3 on C4 equatorial; C5 on C4 axial; C9 on C10 equatorial; O12 on C11 axial; C13 on C11 equatorial; O19 on C18 axial | 20.39
5: C1-N2-N3-C4 -122°; N2-N3-C4-C5 -179°; C10-C11-O12-H34 -132°; C10-C11-C13-C14 -51°; N17-C18-O19-C20 70°; hydrogen bond O12-H···O15 1.94 Å | 21.56